# Electron affinities of radicals (computed, isolated molecules, 298.15 K, from a machine-learned potential, ±2 kJ/mol)

radical                anion                   electron affinity (kJ/mol)
[NH]Cc1cccc(C(=O)O)n1  [NH-]Cc1cccc(C(=O)O)n1  151
NCc1cccc(C([O])=O)n1   NCc1cccc(C(=O)[O-])n1   351